Geometry of CC(=O)C(=O)/C=C/[C@@H](O)S(C)(=O)=O, C7H10O5S, computed (gas phase, Å, at the energy minimum)

Rotational constants (GHz): 1.687, 0.305, 0.285

23
CC(=O)C(=O)/C=C/[C@@H](O)S(C)(=O)=O
H 0.107 3.150 2.508
C 0.223 2.277 1.870
C 0.885 -0.473 1.893
H -1.120 -0.868 1.090
O -0.877 0.592 3.543
H -0.959 -1.048 -5.007
H -0.655 2.130 1.250
H 2.727 -0.023 2.156
C 0.231 -0.617 -0.500
H -2.246 -0.457 -3.914
C -0.813 -0.835 -1.524
C -0.357 -0.791 -2.990
O 1.542 1.141 3.802
O -1.984 -1.032 -1.271
H -1.769 -2.134 -3.842
H 1.242 -0.434 -0.828
H 1.127 2.357 1.273
H 0.841 -1.317 2.594
O 0.785 -0.487 -3.248
C -0.096 -0.672 0.794
S 0.395 0.907 2.967
C -1.394 -1.127 -4.017
O 2.167 -0.239 1.402